# Conformers, computed (isolated molecules, atoms numbered as in the SMILES, hydrogens last, ±0.1 kcal/mol)

## CS[C@]12S[C@H](OCF)NC[C@H]1CNC[C@@H]2NN

conformer: shape | relative energy (kcal/mol)
- 1: C1-S2-C3-S4 68°; S4-C5-O6-C7 67°; C5-O6-C7-F8 71°; C14-C15-N16-N17 73°; C15-N16-N17-H35 -32° | 0.00
- 2: C1-S2-C3-S4 71°; S4-C5-O6-C7 -57°; C5-O6-C7-F8 94°; C14-C15-N16-N17 152°; C15-N16-N17-H35 39°; S2 on C3 equatorial; C15 on C3 axial; O6 on C5 equatorial; C12 on C11 equatorial; S2 on C3 axial; S4 on C3 equatorial; C10 on C11 axial; N16 on C15 equatorial | 0.23
- 3: C1-S2-C3-S4 73°; S4-C5-O6-C7 93°; C5-O6-C7-F8 -76°; C14-C15-N16-N17 75°; C15-N16-N17-H35 31°; S2 on C3 equatorial; C15 on C3 axial; O6 on C5 equatorial; C12 on C11 equatorial; S2 on C3 axial; S4 on C3 equatorial; C10 on C11 axial; N16 on C15 equatorial | 0.39
- 4: C1-S2-C3-S4 27°; S4-C5-O6-C7 142°; C5-O6-C7-F8 70°; C14-C15-N16-N17 74°; C15-N16-N17-H35 -156°; S2 on C3 axial; C15 on C3 equatorial; O6 on C5 axial; C12 on C11 axial; S2 on C3 equatorial; S4 on C3 axial; C10 on C11 equatorial; N16 on C15 axial | 1.04
- 5: C1-S2-C3-S4 163°; S4-C5-O6-C7 85°; C5-O6-C7-F8 -78°; C14-C15-N16-N17 138°; C15-N16-N17-H35 75°; S2 on C3 axial; C15 on C3 equatorial; O6 on C5 axial; C12 on C11 axial; S2 on C3 equatorial; S4 on C3 axial; C10 on C11 equatorial; N16 on C15 axial | 1.28

## CS[C@]12SCCC[C@@H](S)[C@H]1[C@](N)(F)CCC[C@@H](C(C)C)N2C(N)=O

- 1: C1-S2-C3-S4 160°; C7-C8-S9-H35 -83°; C10-C11-N12-H37 -171°; C16-C17-C18-C19 159°; C17-N21-C22-N23 -19°; hydrogen bond N12-H···O24 1.91 Å | 0.00
- 2: C1-S2-C3-S4 -54°; C7-C8-S9-H35 64°; C10-C11-N12-H37 -168°; C16-C17-C18-C19 -101°; C17-N21-C22-N23 170° | 0.21
- 3: C1-S2-C3-S4 -57°; C7-C8-S9-H35 83°; C10-C11-N12-H37 -162°; C16-C17-C18-C19 -31°; C17-N21-C22-N23 168° | 2.11
- 4: C1-S2-C3-S4 -43°; C7-C8-S9-H35 -87°; C10-C11-N12-H37 -168°; C16-C17-C18-C19 -70°; C17-N21-C22-N23 -28°; hydrogen bond N12-H···O24 1.95 Å | 2.71
- 5: C1-S2-C3-S4 148°; C7-C8-S9-H35 83°; C10-C11-N12-H37 -164°; C16-C17-C18-C19 -46°; C17-N21-C22-N23 -19° | 3.03